Calculated proton affinities (gas phase, 298.15 K, from a machine-learned potential, ±2 kJ/mol)

Cc1snc(NC(F)F)c1Br:

| ion formed | atom | proton affinity (kJ/mol) |
| --- | --- | --- |
| Cc1s[nH+]c(NC(F)F)c1Br | N | 896 |
| Cc1snc([NH2+]C(F)F)c1Br | N | 818 |

Cc1snnc1CO:

| ion formed | atom | proton affinity (kJ/mol) |
| --- | --- | --- |
| Cc1sn[nH+]c1CO | N | 909 |
| Cc1s[nH+]nc1CO | N | 875 |

Cc1snnc1NC(=O)CB(O)O:

| ion formed | atom | proton affinity (kJ/mol) |
| --- | --- | --- |
| Cc1snnc1NC(=[OH+])CB(O)O | O | 915 |
| Cc1sn[nH+]c1NC(=O)CB(O)O | N | 876 |
| Cc1s[nH+]nc1NC(=O)CB(O)O | N | 866 |
| Cc1snnc1NC(=O)CB(O)[OH2+] | O | 751 |

ClC#Cc1nnc(Cl)[nH]1:

| ion formed | atom | proton affinity (kJ/mol) |
| --- | --- | --- |
| ClC#Cc1[nH]c(Cl)n[nH+]1 | N | 906 |
| ClC#Cc1n[nH+]c(Cl)[nH]1 | N | 897 |

ClC#Cc1nnsn1:

| ion formed | atom | proton affinity (kJ/mol) |
| --- | --- | --- |
| ClC#Cc1nsn[nH+]1 | N | 828 |
| ClC#Cc1n[nH+]sn1 | N | 788 |
| ClC#Cc1nns[nH+]1 | N | 786 |

ClC#Cn1ncnn1:

| ion formed | atom | proton affinity (kJ/mol) |
| --- | --- | --- |
| ClC#Cn1nc[nH+]n1 | N | 832 |
| ClC#Cn1ncn[nH+]1 | N | 780 |
| ClC#Cn1nnc[nH+]1 | N | 775 |

ClC(Br)Cn1cnnn1:

| ion formed | atom | proton affinity (kJ/mol) |
| --- | --- | --- |
| ClC(Br)Cn1c[nH+]nn1 | N | 868 |
| ClC(Br)Cn1cn[nH+]n1 | N | 862 |
| ClC(Br)Cn1cnn[nH+]1 | N | 805 |

ClC(Cc1cnccn1)Cc1nnno1:

| ion formed | atom | proton affinity (kJ/mol) |
| --- | --- | --- |
| ClC(Cc1cncc[nH+]1)Cc1nnno1 | N | 912 |
| ClC(Cc1c[nH+]ccn1)Cc1nnno1 | N | 896 |
| ClC(Cc1cnccn1)Cc1n[nH+]no1 | N | 791 |
| ClC(Cc1cnccn1)Cc1nn[nH+]o1 | N | 747 |

ClC(Nc1ncccn1)Sc1nnsn1:

| ion formed | atom | proton affinity (kJ/mol) |
| --- | --- | --- |
| ClC(Nc1nccc[nH+]1)Sc1nnsn1 | N | 917 |
| ClC([NH2+]c1ncccn1)Sc1nnsn1 | N | 873 |
| ClC(Nc1ncccn1)Sc1n[nH+]sn1 | N | 805 |